Computed heats of reaction (gas phase, 298.15 K, from a machine-learned potential, ±0.5 kcal/mol)

reaction	type	ΔH (kcal/mol)
OCCCCB(O)O → O=CCCCB(O)O + [H][H]	loss of hydrogen from the alcohol	16.6
OCCCCB(O)O + C → CB(O)O + CCCCO	exchange of groups with methane	2.9
OCCCCB(O)O → C=CCCB(O)O + O	loss of water	9.1
OCCCCB(O)O + ClCl → OCCCC(Cl)B(O)O + Cl	chlorination of a saturated carbon	-29.2